Computed conformers of C[Si](C)(C)/C=C/c1cccc(C(N)=O)c1 (gas phase, atoms numbered as in the SMILES, hydrogens last, from a machine-learned potential, ±0.4 kJ/mol):

conformer	shape	ΔE (kJ/mol)
1	C1-Si2-C5-C6 -1°; C5-C6-C7-C8 177°; C10-C11-C12-N13 -20°; C11-C12-N13-H30 -171°	0.00
2	C1-Si2-C5-C6 -119°; C5-C6-C7-C8 0°; C10-C11-C12-N13 20°; C11-C12-N13-H30 22°	0.07
3	C1-Si2-C5-C6 -121°; C5-C6-C7-C8 -170°; C10-C11-C12-N13 -161°; C11-C12-N13-H30 22°	0.25
4	C1-Si2-C5-C6 -1°; C5-C6-C7-C8 -5°; C10-C11-C12-N13 -161°; C11-C12-N13-H30 22°	0.54